Geometry (calculated, isolated molecules, Å, at the energy minimum):

CC(=O)C[C@H]1CC[C@@H]1CC(=O)O, C9H14O3:

26
C9H14O3
H -1.48 -0.29 3.09
H -1.82 -2.19 1.49
C -1.60 -0.08 2.03
C -2.13 -1.21 1.12
C -0.53 -1.68 -0.92
H -1.67 0.10 -0.54
H -0.26 1.94 0.34
H -3.20 -1.24 0.90
C 0.26 -1.00 -2.00
H 2.11 3.17 0.02
C 1.68 1.07 0.12
C 0.38 1.24 0.89
O 2.26 0.00 0.09
H 0.65 1.74 1.83
H 0.12 -2.37 -0.40
H -2.18 0.83 1.90
H 3.24 2.13 -0.89
H 1.59 2.42 -1.49
H 0.38 -0.80 1.52
C -0.33 -0.06 1.15
H -1.29 -2.29 -1.43
C -1.18 -0.70 0.03
O 0.21 0.17 -2.28
C 2.20 2.28 -0.59
H 1.53 -1.34 -3.32
O 1.06 -1.86 -2.66

Rotational constants (GHz): 1.068, 0.879, 0.562

CC(=O)C[C@H]1CC[C@H]1CCO, C9H16O2:

27
C9H16O2
O 2.22 -0.07 1.07
C -2.33 -0.08 0.82
H -2.84 0.83 -1.19
H -0.13 1.67 -0.44
C -0.38 -0.19 -1.50
C -2.27 1.00 -0.28
H 1.37 1.48 -2.72
H 0.11 -1.78 0.69
H -2.52 -1.07 0.40
C 0.01 -1.05 1.50
H -0.70 0.95 1.78
H 1.87 -1.57 2.45
H 2.16 1.36 -1.14
H 2.43 -0.73 0.41
H -3.00 0.08 1.66
C 1.39 -0.68 2.04
C -0.82 0.14 1.06
H -0.76 0.23 -2.43
H -0.53 -1.56 2.31
C -0.74 0.77 -0.37
H 2.85 0.49 -2.52
O 1.63 -1.47 -1.48
H -0.84 -1.17 -1.35
H 1.28 0.04 2.85
C 1.11 -0.39 -1.67
H -2.50 1.98 0.11
C 1.92 0.81 -2.06

Rotational constants (GHz): 1.313, 0.985, 0.686

CC(=O)C[C@H]1CC[C@H]1CF, C8H13FO:

23
C8H13FO
H -1.31 -1.73 1.78
H 3.11 2.34 0.55
C -0.66 0.64 -1.78
C 2.18 1.96 0.98
H -2.99 -1.30 -0.61
H -1.32 -2.85 0.41
C 0.64 -0.08 0.95
F -0.71 1.70 -0.86
H -1.46 0.83 -2.50
H -2.34 0.04 0.35
H 0.84 -1.85 -0.24
C 1.76 0.70 0.29
C -0.87 -0.68 -1.09
H 2.30 1.80 2.05
C -1.21 -1.81 0.70
O 2.28 0.32 -0.74
H 1.07 -0.54 1.85
C -2.09 -0.88 -0.17
H -0.12 0.62 1.29
C 0.05 -1.17 0.07
H 1.39 2.71 0.85
H -0.87 -1.44 -1.87
H 0.31 0.69 -2.27

Rotational constants (GHz): 1.978, 1.047, 0.871

CC(=O)C[C@H]1CC[C@@H]1CF, C8H13FO:

23
C8H13FO
H -2.52 2.09 -2.15
H 1.08 -2.76 1.60
C -0.69 1.47 -1.22
H -1.31 -1.23 2.42
H -1.31 -0.56 -1.16
C 0.77 -1.72 1.66
H 2.32 0.65 1.33
H 2.36 0.66 -0.44
H 0.99 -1.40 -0.49
H -1.05 2.77 -2.89
H -1.51 1.07 -3.16
C 2.28 0.03 0.44
H 1.20 -1.27 2.56
H -1.23 -2.11 0.88
C 1.04 -0.82 0.44
C -0.73 -1.38 1.52
C -1.49 1.88 -2.43
H -2.21 0.50 -0.11
O 0.30 2.08 -0.88
H -0.17 0.72 1.37
F 3.40 -0.81 0.46
C -0.32 -0.13 0.70
C -1.20 0.27 -0.46

Rotational constants (GHz): 1.913, 0.831, 0.624